Isomers (computed, isolated molecules, 298.15 K)

C7H15BO2Si (±0.009 eV):

{"isomer": "C[Si](C)(C)/C=C/C=C/B(O)O", "delta_h_relative_to_the_lowest_isomer_listed_ev": 0.000}
{"isomer": "C[Si](C)(C)/C=C/C=C\\B(O)O", "delta_h_relative_to_the_lowest_isomer_listed_ev": 0.061}
{"isomer": "C[Si](C)(C)/C=C\\C=C\\B(O)O", "delta_h_relative_to_the_lowest_isomer_listed_ev": 0.068}
{"isomer": "C[Si](C)(C)/C=C\\C=C/B(O)O", "delta_h_relative_to_the_lowest_isomer_listed_ev": 0.162}

C14H24F3NSSi (±0.013 eV):

{"isomer": "C=C[C@@H]1CCS[C@H]2[C@@H](C(F)(F)F)CCN[C@@]12[Si](C)(C)C", "delta_h_relative_to_the_lowest_isomer_listed_ev": 0.000}
{"isomer": "C=C[C@@H]1CCS[C@@H]2[C@@H](C(F)(F)F)CCN[C@]12[Si](C)(C)C", "delta_h_relative_to_the_lowest_isomer_listed_ev": 0.040}
{"isomer": "C=C[C@@H]1CCS[C@@H]2[C@H](C(F)(F)F)CCN[C@]12[Si](C)(C)C", "delta_h_relative_to_the_lowest_isomer_listed_ev": 0.066}
{"isomer": "C=C[C@@H]1CCS[C@H]2[C@@H](C(F)(F)F)CCN[C@]12[Si](C)(C)C", "delta_h_relative_to_the_lowest_isomer_listed_ev": 0.257}

C10H19NS (±0.02 eV):

{"isomer": "CC(C)[C@@H]1SCC[C@@H]2CCN[C@H]21", "delta_h_relative_to_the_lowest_isomer_listed_ev": 0.000}
{"isomer": "C1CC[C@@H]2SCCCC[C@@H]2NC1", "delta_h_relative_to_the_lowest_isomer_listed_ev": 0.385}
{"isomer": "C1CC[C@@H]2CCCSC[C@H]2NC1", "delta_h_relative_to_the_lowest_isomer_listed_ev": 0.401}
{"isomer": "C1CCC(SCN2CCCC2)C1", "delta_h_relative_to_the_lowest_isomer_listed_ev": 0.558}